## Reaction energies, computed (gas phase, 298.15 K, from a machine-learned potential, ±1.6 kJ/mol)

reaction: type, ΔH (kJ/mol), ΔG (kJ/mol)
ClCBr + O (water) → OCBr + Cl (hydrogen chloride): exchange of chlorine for hydroxyl, 0.7, 3.2
ClCBr + ClCl (chlorine) → ClC(Cl)Br + Cl (hydrogen chloride): chlorination of a saturated carbon, -96.7, -94.5